Molecules relaxed and distorted: calculated positions (Å); atoms in the order of the SMILES, hydrogens last

C=C(C)C/C(=N\Cc1ccc([N+](=O)[O-])cc1)OC

0.491 eV higher:
atom,x (Å),y (Å),z (Å)
C1,-2.778,0.252,0.712
C2,-2.552,1.476,1.121
C3,-3.559,2.624,0.959
C4,-1.241,1.857,1.825
C5,-0.280,0.748,2.070
N6,0.534,0.269,1.256
C7,0.597,0.825,-0.057
C8,1.169,-0.164,-1.086
C9,1.783,-1.353,-0.706
C10,2.320,-2.236,-1.631
C11,2.228,-1.900,-2.960
N12,2.733,-2.780,-3.974
O13,2.704,-2.482,-5.170
O14,3.287,-3.826,-3.585
C15,1.673,-0.750,-3.413
C16,1.137,0.139,-2.435
O17,-0.430,0.258,3.301
C18,0.376,-0.914,3.613
H19,-3.713,-0.008,0.206
H20,-2.064,-0.552,0.805
H21,-4.435,2.277,0.487
H22,-3.053,3.382,0.404
H23,-3.822,2.955,1.947
H24,-1.481,2.280,2.768
H25,-0.781,2.647,1.247
H26,1.306,1.673,-0.062
H27,-0.318,1.159,-0.473
H28,1.795,-1.630,0.343
H29,2.709,-3.164,-1.360
H30,1.641,-0.479,-4.457
H31,0.702,1.094,-2.773
H32,1.466,-0.663,3.503
H33,0.176,-1.737,2.904
H34,0.134,-1.196,4.629

Relaxed:
atom,x (Å),y (Å),z (Å)
C1,-2.785,0.231,0.700
C2,-2.541,1.464,1.143
C3,-3.525,2.584,0.987
C4,-1.259,1.858,1.839
C5,-0.299,0.724,2.055
N6,0.541,0.235,1.241
C7,0.630,0.813,-0.084
C8,1.189,-0.166,-1.088
C9,1.765,-1.373,-0.698
C10,2.292,-2.243,-1.645
C11,2.233,-1.887,-2.982
N12,2.788,-2.801,-3.986
O13,2.728,-2.460,-5.158
O14,3.280,-3.848,-3.591
C15,1.664,-0.694,-3.403
C16,1.143,0.160,-2.444
O17,-0.433,0.212,3.293
C18,0.391,-0.913,3.587
H19,-3.719,-0.003,0.209
H20,-2.067,-0.571,0.816
H21,-4.424,2.251,0.473
H22,-3.087,3.409,0.423
H23,-3.812,2.981,1.962
H24,-1.503,2.287,2.811
H25,-0.770,2.644,1.260
H26,1.297,1.682,-0.054
H27,-0.339,1.163,-0.455
H28,1.794,-1.622,0.351
H29,2.742,-3.182,-1.363
H30,1.634,-0.458,-4.455
H31,0.688,1.091,-2.755
H32,1.442,-0.650,3.499
H33,0.175,-1.731,2.903
H34,0.146,-1.191,4.607

N/C=C(\O)CC1CC1

8.656 eV higher:
atom,x (Å),y (Å),z (Å)
N1,-0.908,-0.268,-3.024
C2,0.026,-0.196,-2.044
C3,-0.050,-0.884,-0.900
O4,-1.326,-1.167,-0.734
C5,0.697,-0.721,0.335
C6,-0.182,-0.079,1.496
C7,0.184,1.419,1.708
C8,1.045,0.425,2.633
H9,-1.240,0.727,-3.307
H10,-0.679,-0.490,-3.837
H11,1.068,0.393,-2.079
H12,-2.003,-1.125,-1.601
H13,0.861,-1.685,0.400
H14,1.510,-0.341,0.143
H15,-0.968,-0.660,1.877
H16,-0.608,1.930,2.125
H17,0.492,1.868,0.757
H18,1.777,0.370,2.385
H19,0.423,0.403,3.627

Relaxed:
atom,x (Å),y (Å),z (Å)
N1,-0.977,-0.116,-3.067
C2,0.008,-0.082,-2.024
C3,-0.277,-0.715,-0.879
O4,-1.458,-1.362,-0.714
C5,0.610,-0.779,0.315
C6,-0.007,-0.113,1.521
C7,0.130,1.372,1.674
C8,0.892,0.444,2.584
H9,-1.291,0.813,-3.313
H10,-0.614,-0.542,-3.908
H11,0.954,0.430,-2.149
H12,-1.930,-1.230,-1.552
H13,0.821,-1.828,0.542
H14,1.558,-0.295,0.074
H15,-0.940,-0.547,1.852
H16,-0.698,1.925,2.090
H17,0.689,1.895,0.911
H18,1.958,0.357,2.430
H19,0.575,0.371,3.613